A relaxed molecule: calculated positions (Å); atoms in the order of the SMILES, hydrogens last

## CC(=O)OCOC(=N)Cc1ccc(C#N)cc1

Positions:
C1 -3.766 2.271 3.845
C2 -3.075 2.122 2.526
O3 -3.570 1.734 1.506
O4 -1.767 2.488 2.633
C5 -1.004 2.324 1.467
O6 -0.646 0.951 1.418
C7 0.045 0.587 0.322
N8 0.401 1.445 -0.539
C9 0.274 -0.906 0.341
C10 1.076 -1.397 -0.827
C11 2.463 -1.515 -0.737
C12 3.214 -1.935 -1.824
C13 2.574 -2.242 -3.026
C14 3.343 -2.679 -4.155
N15 3.962 -3.032 -5.068
C16 1.187 -2.126 -3.132
C17 0.449 -1.705 -2.035
H18 -3.589 3.265 4.249
H19 -3.351 1.550 4.545
H20 -4.828 2.093 3.718
H21 -1.569 2.588 0.578
H22 -0.118 2.942 1.575
H23 0.909 0.997 -1.296
H24 -0.706 -1.384 0.369
H25 0.769 -1.152 1.282
H26 2.957 -1.277 0.195
H27 4.287 -2.029 -1.750
H28 0.700 -2.365 -4.066
H29 -0.626 -1.614 -2.117